Calculated geometry of C#C[C@@]1(/C=N/O)COCC[C@]1(C[C@H]1C[C@@H]1C(N)=O)N(N)C(F)(F)F, C14H19F3N4O3 (gas phase, Å, at the energy minimum)

43
C#C[C@@]1(/C=N/O)COCC[C@]1(C[C@H]1C[C@@H]1C(N)=O)N(N)C(F)(F)F
C 3.1418 0.4903 2.2569
C -2.8013 1.0328 -0.8684
N 4.1228 -0.3768 1.8769
C -0.4613 0.1388 -0.2852
H 1.6624 -1.1313 2.0586
C -1.8851 -0.7860 -2.2582
H -3.0242 1.3181 0.1651
C 0.6319 0.8366 1.9480
H -0.7055 3.3984 -1.4749
H -1.2883 2.8380 0.0987
H -3.9862 -2.4848 1.2503
H -0.0388 -2.5830 -1.6128
F 2.3848 0.2444 -0.7847
H 0.2638 1.2430 -1.9888
H -1.4342 0.9288 1.4849
H 1.2925 1.2188 4.0205
C -1.0588 2.5276 -0.9282
H -0.8177 -0.6940 1.6496
H 5.0231 0.0276 1.6886
C -3.3667 -1.8556 0.6606
H -0.5073 -0.7972 -4.8723
H -2.7181 -1.4261 -2.5411
C -1.8855 -0.2319 -0.8532
H -3.7374 0.7673 -1.3562
C 1.7709 -0.0870 2.3143
H 0.8841 1.8309 -0.4475
C -2.6220 -1.1795 -0.0042
N -0.0805 -2.2580 -0.6531
N -0.9810 -0.4882 -3.0983
C 0.0038 1.4455 -0.9524
H 0.1626 -0.2186 3.8357
H 0.9547 1.8364 1.6901
C 0.8558 0.4712 3.3768
O -2.2453 2.1031 -1.5702
H 0.4156 -2.9044 -0.0568
O -1.2335 -1.1119 -4.3290
N 0.4889 -0.9809 -0.5398
F 2.5386 -1.8947 -0.5826
O 3.3737 1.6467 2.5617
C 1.7678 -0.8917 -1.0778
F 1.8444 -1.0464 -2.4175
C -0.5810 0.2913 1.2441
H 3.8751 -1.2077 1.3719

Rotational constants (GHz): 0.366, 0.203, 0.174